**Conformers (calculated, isolated molecules, atoms numbered as in the SMILES, hydrogens last, machine-learned potential, ±0.004 eV)**

CP(C)[C@@]1([N+](=O)[O-])CCC[C@@H](/C=C\[C@H]2COc3ncccc32)C1

{"conformer": "1", "shape": "C1-P2-C4-N5 46°; P2-C4-N5-O6 86°; C10-C11-C12-C13 -104°; C12-C13-C14-C15 -55°; P2 on C4 equatorial; N5 on C4 axial; C12 on C11 equatorial", "relative_energy_ev": 0.000}
{"conformer": "2", "shape": "C1-P2-C4-N5 -79°; P2-C4-N5-O6 89°; C10-C11-C12-C13 -131°; C12-C13-C14-C15 145°; P2 on C4 equatorial; N5 on C4 axial; C12 on C11 equatorial", "relative_energy_ev": 0.101}
{"conformer": "3", "shape": "C1-P2-C4-N5 54°; P2-C4-N5-O6 89°; C10-C11-C12-C13 2°; C12-C13-C14-C15 145°; P2 on C4 equatorial; N5 on C4 axial; C12 on C11 equatorial", "relative_energy_ev": 0.134}
{"conformer": "4", "shape": "C1-P2-C4-N5 -57°; P2-C4-N5-O6 86°; C10-C11-C12-C13 8°; C12-C13-C14-C15 130°; P2 on C4 equatorial; N5 on C4 axial; C12 on C11 equatorial", "relative_energy_ev": 0.135}
{"conformer": "5", "shape": "C1-P2-C4-N5 -39°; P2-C4-N5-O6 91°; C10-C11-C12-C13 -122°; C12-C13-C14-C15 141°", "relative_energy_ev": 0.178}

CP(C)[C@@]1([N+](=O)[O-])CCC[C@H](/C=C/[C@@H]2COc3ncccc32)C1

{"conformer": "1", "shape": "C1-P2-C4-N5 -64°; P2-C4-N5-O6 -94°; C10-C11-C12-C13 121°; C12-C13-C14-C15 -120°; P2 on C4 axial; N5 on C4 equatorial; C12 on C11 equatorial", "relative_energy_ev": 0.000}
{"conformer": "2", "shape": "C1-P2-C4-N5 -43°; P2-C4-N5-O6 -85°; C10-C11-C12-C13 -5°; C12-C13-C14-C15 -128°; P2 on C4 axial; N5 on C4 equatorial; C12 on C11 equatorial", "relative_energy_ev": 0.017}
{"conformer": "3", "shape": "C1-P2-C4-N5 -59°; P2-C4-N5-O6 -92°; C10-C11-C12-C13 119°; C12-C13-C14-C15 -15°; P2 on C4 axial; N5 on C4 equatorial; C12 on C11 equatorial", "relative_energy_ev": 0.092}
{"conformer": "4", "shape": "C1-P2-C4-N5 -40°; P2-C4-N5-O6 -84°; C10-C11-C12-C13 -2°; C12-C13-C14-C15 -13°; P2 on C4 axial; N5 on C4 equatorial; C12 on C11 equatorial", "relative_energy_ev": 0.114}
{"conformer": "5", "shape": "C1-P2-C4-N5 -64°; P2-C4-N5-O6 -93°; C10-C11-C12-C13 114°; C12-C13-C14-C15 -127°", "relative_energy_ev": 0.160}

CP(C)[C@@]1([N+](=O)[O-])CCC[C@H](/C=C/[C@H]2COc3ncccc32)C1

{"conformer": "1", "shape": "C1-P2-C4-N5 62°; P2-C4-N5-O6 98°; C10-C11-C12-C13 134°; C12-C13-C14-C15 135°; P2 on C4 equatorial; N5 on C4 axial; C12 on C11 axial", "relative_energy_ev": 0.000}
{"conformer": "2", "shape": "C1-P2-C4-N5 -35°; P2-C4-N5-O6 95°; C10-C11-C12-C13 123°; C12-C13-C14-C15 128°; P2 on C4 axial; N5 on C4 equatorial; C12 on C11 equatorial", "relative_energy_ev": 0.016}
{"conformer": "3", "shape": "C1-P2-C4-N5 -67°; P2-C4-N5-O6 82°; C10-C11-C12-C13 -1°; C12-C13-C14-C15 123°; P2 on C4 axial; N5 on C4 equatorial; C12 on C11 equatorial", "relative_energy_ev": 0.021}
{"conformer": "4", "shape": "C1-P2-C4-N5 65°; P2-C4-N5-O6 104°; C10-C11-C12-C13 -158°; C12-C13-C14-C15 123°; P2 on C4 equatorial; N5 on C4 axial; C12 on C11 axial", "relative_energy_ev": 0.055}
{"conformer": "5", "shape": "C1-P2-C4-N5 60°; P2-C4-N5-O6 97°; C10-C11-C12-C13 124°; C12-C13-C14-C15 11°; P2 on C4 equatorial; N5 on C4 axial; C12 on C11 axial", "relative_energy_ev": 0.120}